**Calculated conformers of COC/C=C\[C@@H]1C[C@H]1CF (isolated molecules, atoms numbered as in the SMILES, hydrogens last, ±0.4 kJ/mol)**

conformer: shape | energy above the lowest (kJ/mol)
1: C1-O2-C3-C4 -69°; O2-C3-C4-C5 -26°; C4-C5-C6-C7 -154°; C7-C8-C9-F10 150° | 0.00
2: C1-O2-C3-C4 177°; O2-C3-C4-C5 101°; C4-C5-C6-C7 -148°; C7-C8-C9-F10 148° | 2.26
3: C1-O2-C3-C4 178°; O2-C3-C4-C5 104°; C4-C5-C6-C7 -44°; C7-C8-C9-F10 149° | 4.94
4: C1-O2-C3-C4 -73°; O2-C3-C4-C5 119°; C4-C5-C6-C7 140°; C7-C8-C9-F10 148° | 5.62
5: C1-O2-C3-C4 179°; O2-C3-C4-C5 134°; C4-C5-C6-C7 148°; C7-C8-C9-F10 149° | 5.78